# Conformers, computed (gas phase, atoms numbered as in the SMILES, hydrogens last, ±0.004 eV)

## C=C(C)C[C@@H](Br)c1ccc(C(F)(F)F)cc1

{"conformer": "1", "shape": "C1-C2-C4-C5 117°; C2-C4-C5-Br6 179°; C4-C5-C7-C8 122°; C9-C10-C11-F12 -146°", "energy_above_the_lowest_ev": 0.000}
{"conformer": "2", "shape": "C1-C2-C4-C5 -84°; C2-C4-C5-Br6 175°; C4-C5-C7-C8 109°; C9-C10-C11-F12 -15°", "energy_above_the_lowest_ev": 0.006}
{"conformer": "3", "shape": "C1-C2-C4-C5 -128°; C2-C4-C5-Br6 60°; C4-C5-C7-C8 119°; C9-C10-C11-F12 -137°", "energy_above_the_lowest_ev": 0.014}
{"conformer": "4", "shape": "C1-C2-C4-C5 -5°; C2-C4-C5-Br6 173°; C4-C5-C7-C8 146°; C9-C10-C11-F12 32°", "energy_above_the_lowest_ev": 0.040}
{"conformer": "5", "shape": "C1-C2-C4-C5 72°; C2-C4-C5-Br6 63°; C4-C5-C7-C8 -59°; C9-C10-C11-F12 32°", "energy_above_the_lowest_ev": 0.063}

## CC(=O)Nc1c(O)cc(F)c([C@@H](C)B(O)O)c1C#N

{"conformer": "1", "shape": "C1-C2-N4-C5 -171°; C2-N4-C5-C6 -42°; C5-C6-O7-H24 33°; C9-C11-C12-C13 103°; C11-C12-B14-O15 33°; hydrogen bond O7-H···O3 1.65 Å", "energy_above_the_lowest_ev": 0.000}
{"conformer": "2", "shape": "C1-C2-N4-C5 174°; C2-N4-C5-C6 41°; C5-C6-O7-H24 -33°; C9-C11-C12-C13 -56°; C11-C12-B14-O15 107°; hydrogen bond O7-H···O3 1.65 Å", "energy_above_the_lowest_ev": 0.095}
{"conformer": "3", "shape": "C1-C2-N4-C5 173°; C2-N4-C5-C6 41°; C5-C6-O7-H24 -33°; C9-C11-C12-C13 107°; C11-C12-B14-O15 35°; hydrogen bond O7-H···O3 1.64 Å", "energy_above_the_lowest_ev": 0.104}
{"conformer": "4", "shape": "C1-C2-N4-C5 -14°; C2-N4-C5-C6 103°; C5-C6-O7-H24 1°; C9-C11-C12-C13 104°; C11-C12-B14-O15 -152°", "energy_above_the_lowest_ev": 0.249}
{"conformer": "5", "shape": "C1-C2-N4-C5 -13°; C2-N4-C5-C6 105°; C5-C6-O7-H24 1°; C9-C11-C12-C13 -76°; C11-C12-B14-O15 -147°", "energy_above_the_lowest_ev": 0.348}

## COC(=O)[C@@H]1CC[C@@H]1C[C@H]1CN[C@H]2O[C@@H]12

{"conformer": "1", "shape": "C1-O2-C3-O4 1°; O2-C3-C5-C6 -166°; C7-C8-C9-C10 -180°; C8-C9-C10-C11 175°", "energy_above_the_lowest_ev": 0.000}
{"conformer": "2", "shape": "C1-O2-C3-O4 2°; O2-C3-C5-C6 -168°; C7-C8-C9-C10 65°; C8-C9-C10-C11 63°", "energy_above_the_lowest_ev": 0.006}
{"conformer": "3", "shape": "C1-O2-C3-O4 2°; O2-C3-C5-C6 -169°; C7-C8-C9-C10 74°; C8-C9-C10-C11 176°", "energy_above_the_lowest_ev": 0.025}
{"conformer": "4", "shape": "C1-O2-C3-O4 1°; O2-C3-C5-C6 -129°; C7-C8-C9-C10 176°; C8-C9-C10-C11 70°", "energy_above_the_lowest_ev": 0.065}

## O=C(O)N[C@@]12CCCC[C@@H]1NC[C@@H]2S[C@@H](S)C(F)(F)F

{"conformer": "1", "shape": "O1-C2-O3-H21 0°; O1-C2-N4-C5 2°; C2-N4-C5-C6 168°; C12-C13-S14-C15 121°; C13-S14-C15-S16 154°; N4 on C5 axial; C13 on C5 equatorial; N11 on C10 axial", "energy_above_the_lowest_ev": 0.000}
{"conformer": "2", "shape": "O1-C2-O3-H21 1°; O1-C2-N4-C5 8°; C2-N4-C5-C6 178°; C12-C13-S14-C15 86°; C13-S14-C15-S16 68°; N4 on C5 axial; C13 on C5 equatorial; N11 on C10 axial", "energy_above_the_lowest_ev": 0.053}
{"conformer": "3", "shape": "O1-C2-O3-H21 -3°; O1-C2-N4-C5 -8°; C2-N4-C5-C6 174°; C12-C13-S14-C15 145°; C13-S14-C15-S16 115°; N4 on C5 axial; C13 on C5 equatorial; N11 on C10 axial", "energy_above_the_lowest_ev": 0.081}
{"conformer": "4", "shape": "O1-C2-O3-H21 -2°; O1-C2-N4-C5 5°; C2-N4-C5-C6 180°; C12-C13-S14-C15 157°; C13-S14-C15-S16 -29°; N4 on C5 axial; C13 on C5 equatorial; N11 on C10 axial", "energy_above_the_lowest_ev": 0.090}
{"conformer": "5", "shape": "O1-C2-O3-H21 -1°; O1-C2-N4-C5 3°; C2-N4-C5-C6 170°; C12-C13-S14-C15 91°; C13-S14-C15-S16 82°; N4 on C5 axial; C13 on C5 equatorial; N11 on C10 axial", "energy_above_the_lowest_ev": 0.142}